Computed conformers (isolated molecules, atoms numbered as in the SMILES, hydrogens last, ±0.4 kJ/mol):

**C#C/C=C/O[C@@H](C=C)C(F)F**

conformer	shape	relative energy (kJ/mol)
1	C3-C4-O5-C6 -8°; C4-O5-C6-C7 84°; O5-C6-C7-C8 4°; O5-C6-C9-F10 66°	0.0
2	C3-C4-O5-C6 -176°; C4-O5-C6-C7 79°; O5-C6-C7-C8 4°; O5-C6-C9-F10 -176°	2.3
3	C3-C4-O5-C6 -2°; C4-O5-C6-C7 77°; O5-C6-C7-C8 -137°; O5-C6-C9-F10 -71°	2.3
4	C3-C4-O5-C6 174°; C4-O5-C6-C7 149°; O5-C6-C7-C8 -2°; O5-C6-C9-F10 -179°	3.3
5	C3-C4-O5-C6 -3°; C4-O5-C6-C7 79°; O5-C6-C7-C8 -136°; O5-C6-C9-F10 59°	6.3

**C#C/C=C\O[C@@H](C=C)C(F)F**

conformer	shape	relative energy (kJ/mol)
1	C3-C4-O5-C6 -162°; C4-O5-C6-C7 82°; O5-C6-C7-C8 5°; O5-C6-C9-F10 67°	0.0
2	C3-C4-O5-C6 178°; C4-O5-C6-C7 149°; O5-C6-C7-C8 0°; O5-C6-C9-F10 65°	0.2
3	C3-C4-O5-C6 -1°; C4-O5-C6-C7 82°; O5-C6-C7-C8 9°; O5-C6-C9-F10 -176°	3.4
4	C3-C4-O5-C6 4°; C4-O5-C6-C7 155°; O5-C6-C7-C8 -6°; O5-C6-C9-F10 174°	6.2

**O=C/C=C/C=C/C=C/C(F)(F)F**

conformer	shape	relative energy (kJ/mol)
1	O1-C2-C3-C4 180°; C3-C4-C5-C6 180°; C5-C6-C7-C8 180°; C7-C8-C9-F10 120°	0.0
2	O1-C2-C3-C4 0°; C3-C4-C5-C6 -180°; C5-C6-C7-C8 -180°; C7-C8-C9-F10 0°	6.6
3	O1-C2-C3-C4 179°; C3-C4-C5-C6 19°; C5-C6-C7-C8 -179°; C7-C8-C9-F10 122°	12.3
4	O1-C2-C3-C4 180°; C3-C4-C5-C6 180°; C5-C6-C7-C8 28°; C7-C8-C9-F10 1°	12.6
5	O1-C2-C3-C4 0°; C3-C4-C5-C6 180°; C5-C6-C7-C8 28°; C7-C8-C9-F10 -120°	19.2

**O=C/C=C/C=C/C=C\C(F)(F)F**

conformer	shape	relative energy (kJ/mol)
1	O1-C2-C3-C4 -180°; C3-C4-C5-C6 -180°; C5-C6-C7-C8 -180°; C7-C8-C9-F10 -121°	0.0
2	O1-C2-C3-C4 0°; C3-C4-C5-C6 180°; C5-C6-C7-C8 -180°; C7-C8-C9-F10 -121°	7.5
3	O1-C2-C3-C4 180°; C3-C4-C5-C6 19°; C5-C6-C7-C8 180°; C7-C8-C9-F10 -1°	13.0
4	O1-C2-C3-C4 -179°; C3-C4-C5-C6 -179°; C5-C6-C7-C8 38°; C7-C8-C9-F10 159°	15.9
5	O1-C2-C3-C4 -1°; C3-C4-C5-C6 20°; C5-C6-C7-C8 180°; C7-C8-C9-F10 -12°	19.9

**O=C/C=C/C=C\C=C/C(F)(F)F**

conformer	shape	relative energy (kJ/mol)
1	O1-C2-C3-C4 180°; C3-C4-C5-C6 180°; C5-C6-C7-C8 -180°; C7-C8-C9-F10 -1°	0.0
2	O1-C2-C3-C4 0°; C3-C4-C5-C6 -180°; C5-C6-C7-C8 180°; C7-C8-C9-F10 120°	5.6
3	O1-C2-C3-C4 179°; C3-C4-C5-C6 38°; C5-C6-C7-C8 -171°; C7-C8-C9-F10 174°	9.4
4	O1-C2-C3-C4 -179°; C3-C4-C5-C6 178°; C5-C6-C7-C8 -59°; C7-C8-C9-F10 106°	12.7

**CC(=O)N1C[C@@H](N(C)c2cccc(C#N)c2)C[C@@H](CCO)[C@@H]1C=O**

conformer	shape	relative energy (kJ/mol)
1	C1-C2-N4-C5 -28°; C5-C6-N7-C8 61°; C6-N7-C9-C10 138°; C17-C18-C19-C20 62°; C18-C19-C20-O21 60°; hydrogen bond O21-H···O24 2.08 Å	0.0
2	C1-C2-N4-C5 22°; C5-C6-N7-C8 81°; C6-N7-C9-C10 -12°; C17-C18-C19-C20 -60°; C18-C19-C20-O21 -53°	7.3
3	C1-C2-N4-C5 8°; C5-C6-N7-C8 168°; C6-N7-C9-C10 163°; C17-C18-C19-C20 -76°; C18-C19-C20-O21 69°	10.6
4	C1-C2-N4-C5 -24°; C5-C6-N7-C8 82°; C6-N7-C9-C10 -149°; C17-C18-C19-C20 -57°; C18-C19-C20-O21 -52°	13.1
5	C1-C2-N4-C5 -3°; C5-C6-N7-C8 57°; C6-N7-C9-C10 -178°; C17-C18-C19-C20 -77°; C18-C19-C20-O21 176°	15.5